Vibrations of NCC/N=C/CC(=O)O, C5H10N2O2, calculated (gas phase, harmonic)

Vibrational wavenumbers, cm⁻¹: 30, 48, 85, 141, 186, 231, 244, 348, 382, 411, 505, 565, 590, 735, 841, 844, 866, 903, 921, 923, 995, 1021, 1073, 1128, 1130, 1202, 1238, 1263, 1288, 1352, 1365, 1375, 1406, 1430, 1440, 1494, 1508, 1518, 1661, 1731, 1829, 3008, 3020, 3046, 3059, 3092, 3095, 3096, 3275, 3513, 3597
Zero-point energy: 4.342 eV
Entropy at 298.15 K (vibrations below 60 cm^-1 counted as 60): 410.0 J/(mol K)
Rotational constants (GHz): 3.532, 0.750, 0.730